**Computed reaction enthalpies from bond strengths (isolated molecules, 298.15 K, bond dissociation enthalpies in kcal/mol, ±0.5 kcal/mol)**

CCC(=O)C(=O)O + S -> O=C(O)C(=O)CS + C: ΔH 3.3 kcal/mol
  broken: C-C in CCC(=O)C(=O)O 83.3, S-H in S 90.9
  formed: C-S in O=C(O)C(=O)CS 66.2, C-H in C 104.7

NCC=CC(=O)O + OO -> O + NCC=C(O)C(=O)O: ΔH -70.4 kcal/mol
  broken: H-C in NCC=CC(=O)O 112.6, O-O in OO 50.1
  formed: H-O in O 118.6, C-O in NCC=C(O)C(=O)O 114.5